## Bond dissociation enthalpy by substituent, calculated (isolated molecules, 298.15 K, ±2 kJ/mol)

substituent: molecule | product | bond dissociation enthalpy (kJ/mol)
- phenyl: Brc1cc(-c2ccccc2)no1 | Brc1[c]c(-c2ccccc2)no1 + [H] | 509
- isopropyl: CC(C)c1cc(Br)on1 | CC(C)c1[c]c(Br)on1 + [H] | 510
- H: Brc1ccno1 | Brc1[c]cno1 + [H] | 512
- methylthio: CSc1cc(Br)on1 | CSc1[c]c(Br)on1 + [H] | 514
- ethynyl: C#Cc1cc(Br)on1 | C#Cc1[c]c(Br)on1 + [H] | 515
- chloro: Clc1cc(Br)on1 | Clc1[c]c(Br)on1 + [H] | 517
- acetyl: CC(=O)c1cc(Br)on1 | CC(=O)c1[c]c(Br)on1 + [H] | 518
- formyl: O=Cc1cc(Br)on1 | O=Cc1[c]c(Br)on1 + [H] | 518